Conformers, computed (gas phase, atoms numbered as in the SMILES, hydrogens last, ±0.1 kcal/mol):

C=C/C=C(/C(=O)SC)c1cccs1

conformer: shape | relative energy (kcal/mol)
1: C1-C2-C3-C4 -180°; C3-C4-C5-O6 1°; C4-C5-S7-C8 179°; C3-C4-C9-C10 -106° | 0.00
2: C1-C2-C3-C4 -174°; C3-C4-C5-O6 -164°; C4-C5-S7-C8 -178°; C3-C4-C9-C10 42° | 1.44
3: C1-C2-C3-C4 179°; C3-C4-C5-O6 161°; C4-C5-S7-C8 178°; C3-C4-C9-C10 91° | 2.27
4: C1-C2-C3-C4 24°; C3-C4-C5-O6 5°; C4-C5-S7-C8 178°; C3-C4-C9-C10 -108° | 3.71

C=C/C=C(\C(=O)SC)c1cccs1

1: C1-C2-C3-C4 179°; C3-C4-C5-O6 33°; C4-C5-S7-C8 174°; C3-C4-C9-C10 -143° | 0.00
2: C1-C2-C3-C4 179°; C3-C4-C5-O6 -111°; C4-C5-S7-C8 178°; C3-C4-C9-C10 166° | 0.26
3: C1-C2-C3-C4 -180°; C3-C4-C5-O6 -29°; C4-C5-S7-C8 -176°; C3-C4-C9-C10 -52° | 0.75
4: C1-C2-C3-C4 -179°; C3-C4-C5-O6 -32°; C4-C5-S7-C8 -176°; C3-C4-C9-C10 -45° | 0.76

C=C[C@H](CO)C[C@H](C=C)c1ccncc1

1: C1-C2-C3-C4 114°; C2-C3-C4-O5 -70°; C3-C4-O5-H22 54°; C2-C3-C6-C7 -180°; C3-C6-C7-C8 -179° | 0.00
2: C1-C2-C3-C4 -108°; C2-C3-C4-O5 62°; C3-C4-O5-H22 -48°; C2-C3-C6-C7 -173°; C3-C6-C7-C8 -179° | 0.18
3: C1-C2-C3-C4 -116°; C2-C3-C4-O5 175°; C3-C4-O5-H22 -176°; C2-C3-C6-C7 -164°; C3-C6-C7-C8 -179° | 1.41
4: C1-C2-C3-C4 -117°; C2-C3-C4-O5 176°; C3-C4-O5-H22 -175°; C2-C3-C6-C7 -162°; C3-C6-C7-C8 179° | 1.58
5: C1-C2-C3-C4 -114°; C2-C3-C4-O5 178°; C3-C4-O5-H22 -178°; C2-C3-C6-C7 -61°; C3-C6-C7-C8 -65° | 1.70

OC[C@H]1C[N@@]1S

1: H7-O1-C2-C3 66°; O1-C2-C3-C4 -146°; C4-N5-S6-H13 -149° | 0.00
2: H7-O1-C2-C3 69°; O1-C2-C3-C4 -5°; C4-N5-S6-H13 35° | 1.71
3: H7-O1-C2-C3 -175°; O1-C2-C3-C4 -3°; C4-N5-S6-H13 32° | 1.77
4: H7-O1-C2-C3 -72°; O1-C2-C3-C4 -7°; C4-N5-S6-H13 -105° | 2.39
5: H7-O1-C2-C3 176°; O1-C2-C3-C4 -155°; C4-N5-S6-H13 174° | 2.73

O=C(O)CCSSCc1ccc(F)cc1

1: O1-C2-O3-H16 0°; O1-C2-C4-C5 -22°; C2-C4-C5-S6 -70°; C4-C5-S6-S7 -63°; C5-S6-S7-C8 -89° | 0.00
2: O1-C2-O3-H16 -1°; O1-C2-C4-C5 28°; C2-C4-C5-S6 87°; C4-C5-S6-S7 -48°; C5-S6-S7-C8 -80° | 0.22
3: O1-C2-O3-H16 1°; O1-C2-C4-C5 -126°; C2-C4-C5-S6 58°; C4-C5-S6-S7 64°; C5-S6-S7-C8 -99° | 0.47
4: O1-C2-O3-H16 0°; O1-C2-C4-C5 -64°; C2-C4-C5-S6 178°; C4-C5-S6-S7 54°; C5-S6-S7-C8 86° | 0.85
5: O1-C2-O3-H16 1°; O1-C2-C4-C5 21°; C2-C4-C5-S6 72°; C4-C5-S6-S7 173°; C5-S6-S7-C8 91° | 0.91

CS[C@H]1CNCN[C@H]1C(=O)Cc1cc(NC2CCCC2)nnn1

1: C1-S2-C3-C4 74°; N7-C8-C9-O10 13°; C8-C9-C11-C12 -104°; C9-C11-C12-C13 -68°; C13-C14-N15-C16 4°; S2 on C3 axial; C9 on C8 equatorial | 0.00
2: C1-S2-C3-C4 130°; N7-C8-C9-O10 153°; C8-C9-C11-C12 -49°; C9-C11-C12-C13 146°; C13-C14-N15-C16 175°; S2 on C3 axial; C9 on C8 equatorial | 3.63
3: C1-S2-C3-C4 127°; N7-C8-C9-O10 161°; C8-C9-C11-C12 -166°; C9-C11-C12-C13 -61°; C13-C14-N15-C16 173°; S2 on C3 axial; C9 on C8 equatorial | 3.84
4: C1-S2-C3-C4 150°; N7-C8-C9-O10 24°; C8-C9-C11-C12 -131°; C9-C11-C12-C13 -64°; C13-C14-N15-C16 4°; S2 on C3 axial; C9 on C8 equatorial | 4.38
5: C1-S2-C3-C4 130°; N7-C8-C9-O10 169°; C8-C9-C11-C12 -65°; C9-C11-C12-C13 -42°; C13-C14-N15-C16 -177°; S2 on C3 axial; C9 on C8 equatorial | 4.92